Isomers, computed (gas phase, 298.15 K):

C12H13FO3 (±0.7 kcal/mol)

isomer: enthalpy above the lowest of these (kcal/mol)
COC[C@H](O)/C=C/C(=O)c1ccc(F)cc1: 27.4
CC(=O)O[C@H](Cc1ccc(F)cc1)[C@@H]1CO1: 18.6
C=C[C@H](OC(=O)CCF)Oc1ccccc1: 16.1
C=C[C@H](F)OC(=O)Cc1ccc(OC)cc1: 16.1
C=C[C@H](CO)OC(=O)Cc1ccc(F)cc1: 11.1
CC(=O)C[C@H](O)C(=O)Cc1ccc(F)cc1: 0.0

C18H29N3OS (±0.3 kcal/mol)

c1cnc(OC[C@H](C[C@H]2CCCNCC2)C[C@@H]2CCSC2)nc1: 1.6
c1cnc(OC[C@H](C[C@@H]2CCCNCC2)C[C@@H]2CCSC2)nc1: 0.7
c1cnc(OC[C@H](C[C@@H]2CCCNCC2)C[C@H]2CCSC2)nc1: 0.5
c1cnc(OC[C@H](C[C@H]2CCCNCC2)C[C@H]2CCSC2)nc1: 0.0

C15H19F2NO3S2 (±0.3 kcal/mol)

Cc1ccsc1C(=O)O[C@H]1CC[C@]2(C(F)F)CCCN[C@@]2(O)S1: 2.3
Cc1ccsc1C(=O)O[C@H]1CC[C@@]2(C(F)F)CCCN[C@@]2(O)S1: 2.2
Cc1ccsc1C(=O)O[C@H]1CC[C@@]2(C(F)F)CCCN[C@]2(O)S1: 1.8
Cc1ccsc1C(=O)O[C@H]1CC[C@]2(C(F)F)CCCN[C@]2(O)S1: 0.0